# Reaction enthalpies from bond strengths, computed (gas phase, 298.15 K, bond dissociation enthalpies in kJ/mol, ±3 kJ/mol)

CCOC(=O)NCC1CC1 + N → CCOC(N)=O + NCC1CC1; broken C-N in CCOC(=O)NCC1CC1 423.9, N-H in N 448.6; formed C-N in CCOC(N)=O 434.2, N-H in NCC1CC1 417.1; ΔH 872.5 - 851.3 = 21.2 kJ/mol

COC(=O)c1cccc(C(=O)NCC(F)(F)F)c1 + ClCl → COC(=O)c1cc(C(=O)NCC(F)(F)F)ccc1Cl + Cl; broken C-H in COC(=O)c1cccc(C(=O)NCC(F)(F)F)c1 477.2, Cl-Cl in ClCl 242.0; formed C-Cl in COC(=O)c1cc(C(=O)NCC(F)(F)F)ccc1Cl 387.5, H-Cl in Cl 431.1; ΔH 719.2 - 818.6 = -99.4 kJ/mol